Tautomeric equilibria (computed, gas phase, 298.15 K, ±0.9 kcal/mol)

tautomer A: tautomer B | ΔH (A to B) (kcal/mol) | ΔG (A to B) (kcal/mol)
CP(C)N(C(=O)c1cccc(N)c1)c1[nH]ncc2nnnc1-2: CP(C)N(C(=O)c1cccc(N)c1)c1nncc2[nH]nnc12 | -1.9 | -2.1
CP(C)N(C(=O)c1cccc(N)c1)c1nncc2n[nH]nc12: CP(C)N(C(=O)c1cccc(N)c1)c1nncc2[nH]nnc12 | 0.2 | 0.0
CP(C)N(C(=O)c1cccc(N)c1)c1n[nH]cc2nnnc1-2: CP(C)N(C(=O)c1cccc(N)c1)c1nncc2[nH]nnc12 | -4.6 | -4.7
CP(C)N(C(=O)c1cccc(N)c1)c1nncc2nn[nH]c12: CP(C)N(C(=O)c1cccc(N)c1)c1nncc2[nH]nnc12 | 2.8 | 2.4